**Computed acidities (isolated molecules, 298.15 K, ±0.5 kcal/mol)**

**C=Cc1ccc(N)nc1**

| ion formed | atom | deprotonation enthalpy (kcal/mol) |
| --- | --- | --- |
| C=Cc1ccc([NH-])nc1 | N | 355.7 |

**C=Cc1ccc(NC(C)=O)cn1**

| ion formed | atom | deprotonation enthalpy (kcal/mol) |
| --- | --- | --- |
| C=Cc1ccc([N-]C(C)=O)cn1 | N | 341.5 |
| C=Cc1ccc(NC([CH2-])=O)cn1 | C | 361.6 |

**C=Cc1ccc(NC(C)=O)nc1**

| ion formed | atom | deprotonation enthalpy (kcal/mol) |
| --- | --- | --- |
| C=Cc1ccc([N-]C(C)=O)nc1 | N | 348.1 |
| C=Cc1ccc(NC([CH2-])=O)nc1 | C | 362.1 |

**C=Cc1ccc(O)cn1**

| ion formed | atom | deprotonation enthalpy (kcal/mol) |
| --- | --- | --- |
| C=Cc1ccc([O-])cn1 | O | 339.2 |

**C=Cc1ccc(O)nc1**

| ion formed | atom | deprotonation enthalpy (kcal/mol) |
| --- | --- | --- |
| C=Cc1ccc([O-])nc1 | O | 342.7 |

**C=Cc1ccc(OC(C)=O)cn1**

| ion formed | atom | deprotonation enthalpy (kcal/mol) |
| --- | --- | --- |
| C=Cc1ccc(OC([CH2-])=O)cn1 | C | 357.7 |

**C=Cc1ccc(OC(C)=O)nc1**

| ion formed | atom | deprotonation enthalpy (kcal/mol) |
| --- | --- | --- |
| C=Cc1ccc(OC([CH2-])=O)nc1 | C | 358.3 |